## Dissociation curves of formate, O=C[O-] and N-methylacetamide, CNC(C)=O, O···H (calculated, gas phase, molecules kept rigid in the shapes that they have in contact, zero with the same shapes far apart, ±0.4 kJ/mol)

distance (Å): energy (kJ/mol)
1.36: -77.8
1.56: -110.7
1.76: -117.9
1.96: -113.7
2.16: -105.0
2.46: -90.1
2.76: -76.5
3.26: -58.6
3.76: -46.0
4.76: -30.3
5.76: -21.1
7.76: -12.1